Conformers of CC(C)(C)/C(=N\O)c1nnn(/C=C/Br)n1 (calculated, gas phase, atoms numbered as in the SMILES, hydrogens last, from a machine-learned potential, ±0.4 kJ/mol):

conformer	shape	energy above the lowest (kJ/mol)
1	C1-C2-C5-N6 59°; C5-N6-O7-H25 179°; C2-C5-C8-N9 -63°; N10-N11-C12-C13 -180°	0.00
2	C1-C2-C5-N6 -179°; C5-N6-O7-H25 -179°; C2-C5-C8-N9 67°; N10-N11-C12-C13 179°	0.03
3	C1-C2-C5-N6 62°; C5-N6-O7-H25 -179°; C2-C5-C8-N9 65°; N10-N11-C12-C13 -1°	3.59